## Interaction energies of acetylene (C#C) and carbon disulfide (S=C=S), C···S, calculated (gas phase, molecules kept rigid in the shapes that they have in contact, zero with the same shapes far apart, ±0.4 kJ/mol)

distance (Å)	energy (kJ/mol)
3.38	-2.1
3.58	-4.4
3.78	-4.9
3.98	-4.6
4.18	-4.0
4.48	-3.0
4.78	-2.2
5.28	-1.2
5.78	-0.7
6.78	-0.3
7.78	-0.1
9.78	0.0